## Enthalpies of isomers, computed (gas phase, 298.15 K, ±0.9 kJ/mol)

### C7H12F2S

| isomer | enthalpy above the lowest of these (kJ/mol) |
| --- | --- |
| CS[C@]1(F)CCC[C@@H](F)C1 | 1 |
| CS[C@]1(F)CCC[C@H](F)C1 | 0 |

### C10H12BrCl2F2NO3

| isomer | enthalpy above the lowest of these (kJ/mol) |
| --- | --- |
| CC(=O)NC(F)(F)[C@]1(Cl)OC[C@@]2(Cl)COCC[C@@]21Br | 58 |
| CC(=O)NC(F)(F)[C@]1(Cl)OC[C@]2(Cl)COCC[C@]21Br | 40 |
| CC(=O)NC(F)(F)[C@]1(Cl)OC[C@@]2(Cl)COCC[C@]21Br | 13 |
| CC(=O)NC(F)(F)[C@]1(Cl)OC[C@]2(Cl)COCC[C@@]21Br | 0 |

### C10H14O

| isomer | enthalpy above the lowest of these (kJ/mol) |
| --- | --- |
| C=C[C@@H]1C=C[C@@H](CCO)C=C1 | 1 |
| C=C[C@@H]1C=C[C@H](CCO)C=C1 | 0 |

### C8H10OS

| isomer | enthalpy above the lowest of these (kJ/mol) |
| --- | --- |
| C#CC(=C)CO/C=C\SC | 1 |
| C#CC(=C)CO/C=C/SC | 0 |